**Acidities (computed, isolated molecules, 298.15 K, from a machine-learned potential, ±0.6 kcal/mol)**

CC(C)c1cccc(C=CCS)c1

| ion formed | atom | deprotonation enthalpy (kcal/mol) |
| --- | --- | --- |
| CC(C)c1cccc(C=CC[S-])c1 | S | 346.2 |

COC(=O)c1cccc(C=CCC(C)=O)c1

| ion formed | atom | deprotonation enthalpy (kcal/mol) |
| --- | --- | --- |
| COC(=O)c1cccc(C=C[CH-]C(C)=O)c1 | C | 340.9 |
| [CH2-]C(=O)CC=Cc1cccc(C(=O)OC)c1 | C | 360.0 |